A relaxed molecule: calculated positions (Å); atoms in the order of the SMILES, hydrogens last

Nc1ccc(C/C=C\C2CCC2)cc1:

Bonds of each atom but hydrogen, with their lengths:
N1: C2 1.401, H15 1.007, H16 1.006
C2: N1 1.401, C3 1.393, C14 1.397
C3: C2 1.393, C4 1.390, H17 1.082
C4: C3 1.390, C5 1.392, H18 1.083
C5: C4 1.392, C6 1.511, C13 1.396
C6: C5 1.511, C7 1.500, H19 1.091, H20 1.091
C7: C6 1.500, C8 1.338, H21 1.085
C8: C7 1.338, C9 1.486, H22 1.088
C9: C8 1.486, C10 1.551, C12 1.550, H23 1.090
C10: C9 1.551, C11 1.543, H24 1.089, H25 1.091
C11: C10 1.543, C12 1.543, H26 1.089, H27 1.087
C12: C9 1.550, C11 1.543, H28 1.090, H29 1.089
C13: C5 1.396, C14 1.387, H30 1.083
C14: C2 1.397, C13 1.387, H31 1.082

Double bond: C7=C8
Aromatic bonds: C2:C3, C2:C14, C3:C4, C4:C5, C5:C13, C13:C14

C7=C8 Z: C6 and C9 on the same side

31
Nc1ccc(C/C=C\C2CCC2)cc1
N 2.971 -2.248 -3.657
C 1.946 -1.531 -3.027
C 1.031 -0.790 -3.772
C 0.053 -0.034 -3.137
C -0.042 0.011 -1.749
C -1.112 0.819 -1.052
C -0.531 1.838 -0.117
C -0.527 1.786 1.220
C -1.087 0.717 2.087
C -0.139 0.045 3.115
C -1.315 0.008 4.114
C -1.982 1.125 3.285
C 0.886 -0.725 -1.010
C 1.862 -1.488 -1.633
H 3.315 -3.025 -3.117
H 2.749 -2.533 -4.596
H 1.086 -0.803 -4.853
H -0.651 0.530 -3.737
H -1.783 0.147 -0.514
H -1.715 1.324 -1.808
H -0.039 2.678 -0.595
H -0.040 2.599 1.754
H -1.589 -0.055 1.504
H 0.333 -0.894 2.830
H 0.630 0.748 3.437
H -1.869 -0.926 4.037
H -1.100 0.208 5.161
H -1.696 2.111 3.652
H -3.061 1.097 3.143
H 0.846 -0.695 0.072
H 2.571 -2.048 -1.038